# Conformers of CO[C@]1(/C=N/O)C[C@H]2CCC[C@H]2c2ccncc21, calculated (isolated molecules, atoms numbered as in the SMILES, hydrogens last, machine-learned potential, ±0.4 kJ/mol)

conformer	shape	relative energy (kJ/mol)
1	C1-O2-C3-C4 -68°; O2-C3-C4-N5 152°; C4-N5-O6-H23 178°	0.0
2	C1-O2-C3-C4 -72°; O2-C3-C4-N5 -6°; C4-N5-O6-H23 180°	1.0
3	C1-O2-C3-C4 67°; O2-C3-C4-N5 -135°; C4-N5-O6-H23 179°	2.8